Distorted molecules: calculated positions (Å) and forces (eV/Å, ±0.009); atoms in the order of the SMILES, hydrogens last

O=[N+]([O-])c1ccc([C@@H]2C=N2)cc1

Energy above the relaxed shape: 2.235 eV

atom x y z Fx Fy Fz
O1 1.938 2.808 -2.056 0.827 2.483 -1.057
N2 2.175 1.670 -1.782 -7.954 1.570 3.051
O3 3.020 0.980 -2.037 8.420 -4.121 -3.098
C4 1.114 0.983 -1.028 1.990 -3.094 0.725
C5 1.355 -0.451 -0.651 -0.789 4.407 -1.364
C6 0.339 -0.999 0.072 3.100 -2.649 -1.111
C7 -0.795 -0.344 0.407 -0.150 2.690 0.103
C8 -1.788 -1.003 1.135 -2.904 -3.825 3.995
C9 -1.521 -2.127 2.223 -3.565 1.667 -10.641
N10 -1.988 -2.592 1.024 2.006 2.291 4.668
C11 -0.944 1.019 0.156 1.398 -0.010 -1.635
C12 0.074 1.701 -0.638 -3.809 -1.103 2.250
H13 2.266 -0.867 -1.064 -0.311 -0.437 0.496
H14 0.520 -2.054 0.291 -0.659 0.237 0.287
H15 -2.753 -0.528 1.344 0.544 0.127 -0.495
H16 -1.139 -2.372 3.094 1.653 -1.440 3.956
H17 -1.865 1.505 0.426 -0.039 0.242 0.099
H18 -0.121 2.691 -0.938 0.241 0.965 -0.230

Bond to hydrogen, length, relaxed length, force on H away from its neighbour:
C5–H13 1.083 1.078 -0.283
C6–H14 1.093 1.080 -0.280
C8–H15 1.096 1.082 -0.518
C9–H16 0.982 1.079 4.511
C11–H17 1.076 1.081 0.168
C12–H18 1.053 1.079 0.928

C#CCC(=C=O)CSC

Energy above the relaxed shape: 0.915 eV

atom x y z Fx Fy Fz
C1 0.341 -0.782 3.450 -0.070 0.228 0.419
C2 0.621 -0.854 2.262 -0.780 -0.219 3.199
C3 0.920 -1.010 0.881 0.692 2.558 -1.376
C4 -0.302 -0.619 0.027 -0.765 -2.103 -1.431
C5 -0.876 -1.573 -0.764 2.103 2.260 1.973
O6 -1.237 -2.393 -1.489 -0.710 -0.789 -0.649
C7 -0.926 0.737 0.060 1.060 -0.110 2.033
S8 0.213 1.986 -0.566 0.177 1.152 1.704
C9 0.290 1.536 -2.221 2.253 -0.780 -3.968
H10 0.099 -0.675 4.542 0.448 -0.197 -2.015
H11 1.808 -0.261 0.697 -1.548 -1.448 -0.229
H12 1.223 -2.006 0.657 0.377 -0.679 -0.207
H13 -1.827 0.780 -0.477 -1.218 -0.025 -0.790
H14 -1.170 0.977 1.141 0.402 0.112 -1.177
H15 -0.686 1.552 -2.736 0.406 0.326 0.159
H16 1.108 2.215 -2.866 -2.354 -1.475 1.961
H17 0.694 0.480 -2.379 -0.471 1.189 0.394

Bond to hydrogen, length, relaxed length, force on H away from its neighbour:
C1–H10 1.124 1.061 -2.074
C3–H11 1.176 1.092 -2.055
C3–H12 1.065 1.090 0.786
C7–H13 1.050 1.089 1.448
C7–H14 1.134 1.090 -1.185
C9–H15 1.104 1.088 -0.429
C9–H16 1.243 1.088 -3.371
C9–H17 1.142 1.089 -1.321

O=C1[C@H]([C@H]2CO2)CC[C@@H]1c1ccco1

Energy above the relaxed shape: 0.143 eV

atom x y z Fx Fy Fz
O1 1.079 -0.968 -2.172 0.017 -0.018 -0.059
C2 0.917 -0.891 -0.982 -0.043 0.088 0.059
C3 -0.048 -1.758 -0.169 -1.377 3.041 -0.150
C4 -1.372 -1.872 -0.873 -0.024 0.089 0.019
C5 -2.637 -1.974 -0.150 0.017 0.025 -0.009
O6 -2.241 -0.742 -0.765 -0.013 -0.030 -0.010
C7 -0.040 -1.128 1.221 -0.039 0.053 0.019
C8 1.369 -0.534 1.345 0.004 -0.007 -0.004
C9 1.638 0.073 -0.041 0.004 -0.004 0.012
C10 1.032 1.427 -0.183 -0.017 0.016 -0.009
C11 0.021 1.933 -0.934 0.021 -0.012 0.011
C12 -0.095 3.314 -0.569 -0.036 0.033 -0.034
C13 0.852 3.537 0.370 0.028 -0.014 0.024
O14 1.551 2.396 0.626 0.003 -0.005 -0.004
H15 0.367 -2.677 -0.137 1.457 -3.251 0.138
H16 -1.315 -2.282 -1.875 -0.005 0.001 -0.005
H17 -2.630 -1.959 0.932 -0.003 0.001 0.009
H18 -3.481 -2.464 -0.616 -0.012 -0.010 -0.005
H19 -0.262 -1.842 2.012 0.011 0.006 -0.016
H20 -0.782 -0.329 1.256 -0.005 0.002 0.013
H21 2.092 -1.329 1.538 0.005 0.004 0.000
H22 1.454 0.202 2.141 -0.001 -0.002 -0.005
H23 2.697 0.115 -0.295 0.014 0.005 0.000
H24 -0.570 1.391 -1.651 -0.010 -0.005 -0.004
H25 -0.788 4.038 -0.960 0.008 -0.013 0.008
H26 1.152 4.403 0.929 -0.003 0.008 0.004

Bond to hydrogen, length, relaxed length, force on H away from its neighbour:
C3–H15 1.009 1.096 3.565
C4–H16 1.084 1.084 0.004
C5–H17 1.082 1.082 0.009
C5–H18 1.081 1.081 0.016
C7–H19 1.088 1.088 -0.018
C7–H20 1.091 1.091 0.005
C8–H21 1.092 1.092 0.000
C8–H22 1.087 1.087 -0.005
C9–H23 1.090 1.090 0.014
C11–H24 1.076 1.076 0.011
C12–H25 1.076 1.076 -0.017
C13–H26 1.074 1.074 0.008

C=CC[C@H]1C=C[C@H](CC#N)C=C1

Energy above the relaxed shape: 1.278 eV

atom x y z Fx Fy Fz
C1 -2.955 0.995 2.323 -4.869 7.501 6.082
C2 -2.957 0.912 1.093 1.115 -2.049 -6.488
C3 -2.192 -0.234 0.512 0.162 -0.243 -0.911
C4 -1.022 0.222 -0.386 -0.015 -0.099 -0.029
C5 0.006 0.971 0.405 0.002 0.017 0.004
C6 1.290 0.620 0.481 -0.006 0.016 0.004
C7 1.880 -0.552 -0.244 0.013 -0.013 -0.002
C8 3.023 -0.063 -1.159 0.011 0.008 0.023
C9 3.725 -1.175 -1.799 -0.018 0.025 0.005
N10 4.256 -2.078 -2.287 0.016 -0.026 -0.012
C11 0.853 -1.311 -1.029 -0.017 0.016 0.014
C12 -0.429 -0.953 -1.102 0.026 0.019 -0.011
H13 -2.597 0.524 3.130 1.694 -2.343 2.054
H14 -3.633 2.010 2.761 1.893 -2.811 -1.026
H15 -3.439 1.579 0.383 -0.025 0.057 0.391
H16 -1.802 -0.868 1.309 -0.018 0.024 -0.018
H17 -2.862 -0.847 -0.096 0.027 -0.074 -0.051
H18 -1.448 0.903 -1.133 0.002 0.001 -0.004
H19 -0.341 1.832 0.963 0.014 -0.006 -0.005
H20 1.968 1.207 1.090 -0.005 -0.008 -0.003
H21 2.336 -1.228 0.488 0.001 -0.002 0.002
H22 2.618 0.590 -1.932 0.003 0.004 -0.002
H23 3.746 0.512 -0.579 -0.011 -0.004 -0.015
H24 1.200 -2.185 -1.565 0.004 -0.014 -0.006
H25 -1.110 -1.551 -1.697 0.002 0.008 0.000

Bond to hydrogen, length, relaxed length, force on H away from its neighbour:
C1–H13 1.001 1.082 3.365
C1–H14 1.297 1.081 -3.536
C2–H15 1.087 1.087 -0.209
C3–H16 1.091 1.091 -0.034
C3–H17 1.093 1.093 0.053
C4–H18 1.097 1.097 0.003
C5–H19 1.083 1.083 -0.012
C6–H20 1.084 1.084 -0.009
C7–H21 1.096 1.096 0.003
C8–H22 1.090 1.090 0.003
C8–H23 1.091 1.091 -0.017
C11–H24 1.082 1.082 0.016
C12–H25 1.084 1.084 -0.006

CC(=O)NCOC(=O)/C=C/OC(C)=O

Energy above the relaxed shape: 2.582 eV

atom x y z Fx Fy Fz
C1 -2.519 -2.317 3.208 -7.424 0.455 -2.456
C2 -2.911 -1.018 2.360 -0.570 -3.453 3.991
O3 -3.516 -0.149 2.962 0.598 0.600 -1.171
N4 -2.707 -1.171 1.056 -3.064 6.783 0.637
C5 -2.937 0.042 0.289 3.370 -2.762 -4.344
O6 -1.645 0.912 0.101 -1.822 -2.763 -0.108
C7 -0.694 0.179 -0.590 1.066 4.816 1.983
O8 -0.793 -0.919 -0.986 -0.460 -2.389 -0.911
C9 0.506 1.113 -0.640 -0.649 -5.525 -2.455
C10 1.559 0.665 -1.330 -3.908 -2.392 0.459
O11 2.587 1.400 -1.464 4.212 1.264 -1.232
C12 3.656 0.843 -2.158 3.198 1.306 -0.323
C13 4.847 1.883 -2.133 -1.155 0.494 -1.456
O14 3.779 -0.224 -2.710 -1.528 0.990 1.008
H15 -2.298 -3.137 2.616 0.893 -1.494 -1.258
H16 -3.540 -2.657 3.770 2.491 1.099 -1.120
H17 -1.834 -2.082 3.847 4.054 1.213 3.920
H18 -2.202 -1.843 0.684 2.906 -3.728 -1.894
H19 -3.596 0.676 0.736 -1.722 1.437 1.111
H20 -3.186 -0.349 -0.794 0.189 1.328 2.132
H21 0.426 2.003 -0.225 -0.228 3.910 1.866
H22 1.565 -0.314 -1.825 -0.047 0.339 0.302
H23 5.122 2.196 -1.103 -0.304 -0.253 -0.769
H24 5.707 1.420 -2.686 -0.859 0.479 0.720
H25 4.483 2.823 -2.749 0.764 -1.755 1.368

Bond to hydrogen, length, relaxed length, force on H away from its neighbour:
C1–H15 1.035 1.087 2.093
C1–H16 1.214 1.088 -2.921
C1–H17 0.966 1.088 5.764
N4–H18 0.919 1.004 5.088
C5–H19 1.018 1.084 2.498
C5–H20 1.178 1.085 -2.441
C9–H21 0.985 1.080 4.336
C10–H22 1.097 1.080 -0.439
C13–H23 1.111 1.088 -0.859
C13–H24 1.122 1.083 -1.211
C13–H25 1.181 1.087 -2.345

NC[C@@H](CO)CC(F)(F)F

Energy above the relaxed shape: 4.565 eV

atom x y z Fx Fy Fz
N1 1.019 1.784 1.606 -4.476 -3.130 -1.549
C2 0.620 1.251 0.157 10.176 3.105 3.185
C3 0.040 0.004 0.107 -1.190 -5.482 2.193
C4 -1.474 0.162 0.720 5.163 -6.493 2.512
O5 -1.393 0.302 2.114 -1.249 -0.390 -0.351
C6 0.195 -0.501 -1.314 -12.853 -2.747 2.789
C7 -0.047 -1.967 -1.545 6.347 -1.389 -1.186
F8 1.112 -2.670 -1.129 0.288 0.882 0.437
F9 -0.050 -2.394 -2.833 -1.101 1.395 -0.132
F10 -0.930 -2.556 -0.908 -4.268 -0.973 1.916
H11 1.377 2.645 1.592 1.347 4.108 -0.564
H12 1.609 1.264 2.185 0.942 -1.655 0.198
H13 0.282 2.077 -0.358 -1.436 1.435 -1.059
H14 1.828 1.129 -0.237 -3.144 0.248 0.076
H15 0.695 -0.814 0.785 -1.857 2.260 -1.286
H16 -1.898 -0.823 0.593 -0.751 0.110 -0.434
H17 -1.887 0.864 0.205 -2.953 4.572 -2.845
H18 -0.665 0.865 2.299 1.040 1.220 0.343
H19 -0.967 -0.178 -1.802 3.333 -0.057 0.525
H20 0.905 -0.229 -1.842 6.642 2.980 -4.766

Bond to hydrogen, length, relaxed length, force on H away from its neighbour:
N1–H11 0.933 1.011 4.318
N1–H12 0.977 1.013 1.568
C2–H13 1.030 1.093 2.151
C2–H14 1.276 1.096 -3.023
C3–H15 1.248 1.093 -3.154
C4–H16 1.080 1.088 0.246
C4–H17 0.964 1.099 6.117
O5–H18 0.939 0.968 1.606
C6–H19 1.301 1.092 -3.188
C6–H20 0.926 1.090 8.689